## Electron affinities of radicals (computed, gas phase, 298.15 K, ±2 kJ/mol)

radical: anion | electron affinity (kJ/mol)
- CC(C)COC(=O)[C](N)N(C)C: CC(C)COC(=O)[C-](N)N(C)C | 94
- CN(C)[C](N)C(=O)OCS: CN(C)[C-](N)C(=O)OCS | 126
- CC(C)CC=N[O]: CC(C)CC=N[O-] | 145
- CC(C)COC(=O)C([NH])N(C)C: CC(C)COC(=O)C([NH-])N(C)C | 149
- COCC(=O)[C]1CO1: COCC(=O)[C-]1CO1 | 155
- CO[CH]C(=O)C1CO1: CO[CH-]C(=O)C1CO1 | 159
- CN(C)C([NH])C(=O)OCS: CN(C)C([NH-])C(=O)OCS | 163
- CC(C)(C)CN=CC[O]: CC(C)(C)CN=CC[O-] | 207
- CC(Cl)CC[O]: CC(Cl)CC[O-] | 211
- [CH2]C(=O)OC(O)C(O)Cc1cccs1: [CH2-]C(=O)OC(O)C(O)Cc1cccs1 | 235
- [CH2]C(=O)Nc1nc(Cl)cs1: [CH2-]C(=O)Nc1nc(Cl)cs1 | 238
- CN(C)C(N)C(=O)OC[S]: CN(C)C(N)C(=O)OC[S-] | 253
- CCOC1(C(=O)NC2=CN=C([Si](C)(C)C)[N]2)CCCCC1: CCOC1(C(=O)Nc2cnc([Si](C)(C)C)[n-]2)CCCCC1 | 254
- CCOC1(C(=O)[N]c2cnc([Si](C)(C)C)[nH]2)CCCCC1: CCOC1(C(=O)[N-]c2cnc([Si](C)(C)C)[nH]2)CCCCC1 | 268
- CC(=O)OC(O)C([O])Cc1cccs1: CC(=O)OC(O)C([O-])Cc1cccs1 | 300
- CC(=O)[N]c1nc(Cl)cs1: CC(=O)[N-]c1nc(Cl)cs1 | 315
- [O]c1ccc(Br)nn1: [O-]c1ccc(Br)nn1 | 328